Reaction thermochemistry (calculated, gas phase, 298.15 K, from a machine-learned potential, ±0.02 eV):

reaction: reaction enthalpy (eV) | ΔG (eV)
NCN1CCC(Cl)C1 + Cl (hydrogen chloride) = NCN1CCCC1 + ClCl (chlorine): 1.317 | 1.292
NC(Cl)N1CCCC1 + Cl (hydrogen chloride) = NCN1CCCC1 + ClCl (chlorine): 1.641 | 1.639
N#CC(O)C1CCN(N)C1 = NN1CCC(C=O)C1 + C#N (hydrogen cyanide): 0.744 | 0.226
CN=CC1CCN(N)C1 + O (water) = NN1CCC(C=O)C1 + CN (methylamine): 0.227 | 0.171
NN1CC(Cl)C(Cl)C1 + Cl (hydrogen chloride) = NN1CCC(Cl)C1 + ClCl (chlorine): 1.230 | 1.198
NN1CCC(O)C1 + Cl (hydrogen chloride) = NN1CCC(Cl)C1 + O (water): -0.156 | -0.195
NN1CCC(O)C1Cl + Cl (hydrogen chloride) = NN1CCC(O)C1 + ClCl (chlorine): 1.424 | 1.414
NN1CCC(=O)C1 + [H][H] (hydrogen) = NN1CCC(O)C1: -0.607 | -0.224
NN1CCCC1Cl + Cl (hydrogen chloride) = NN1CCCC1 + ClCl (chlorine): 1.616 | 1.593
NN1CCC(Cl)C1 + Cl (hydrogen chloride) = NN1CCCC1 + ClCl (chlorine): 1.307 | 1.287
O=C(O)C1CCN(O)C1Cl + Cl (hydrogen chloride) = O=C(O)C1CCN(O)C1 + ClCl (chlorine): 1.389 | 1.346
O=C(O)C1CN(O)CC1Cl + Cl (hydrogen chloride) = O=C(O)C1CCN(O)C1 + ClCl (chlorine): 1.217 | 1.188
O=C(O)N1CC(O)CC1Cl + Cl (hydrogen chloride) = O=C(O)N1CCC(O)C1 + ClCl (chlorine): 1.399 | 1.366
O=C(O)N1C=CCC1 + O (water) = O=C(O)N1CCC(O)C1: -0.359 | 0.163
CNC(=O)N1CCC(S)C1 + O (water) = O=C(O)N1CCC(S)C1 + CN (methylamine): 0.156 | 0.120
O=C(O)N1CC(S)C(Cl)C1 + Cl (hydrogen chloride) = O=C(O)N1CCC(S)C1 + ClCl (chlorine): 1.293 | 1.249